# Calculated enthalpies of isomers (isolated molecules, 298.15 K, ±0.2 kcal/mol)

## C8H14O2S

isomer	relative enthalpy (kcal/mol)
C1CC[C@@H]2COCO[C@H]2SC1	0.1
C1CC[C@@H]2COCO[C@@H]2SC1	0.0

## C9H9Br

isomer	relative enthalpy (kcal/mol)
C#CC/C=C/C=C\C=C\Br	1.7
C#CC/C=C/C=C\C=C/Br	1.4
C#CC/C=C/C=C/C=C/Br	0.5
C#CC/C=C/C=C/C=C\Br	0.0

## C13H11Cl2N5O2S

isomer	relative enthalpy (kcal/mol)
O/N=C\c1ccc(Cl)c(/C=C/CSc2ncc(NO)nn2)c1Cl	4.6
O/N=C/c1ccc(Cl)c(/C=C/CSc2ncc(NO)nn2)c1Cl	2.2
O/N=C\c1ccc(Cl)c(/C=C\CSc2ncc(NO)nn2)c1Cl	0.7
O/N=C/c1ccc(Cl)c(/C=C\CSc2ncc(NO)nn2)c1Cl	0.0